## Enthalpies of isomers (computed, gas phase, 298.15 K)

### C9H19NO2 (±0.2 kcal/mol)

isomer: ΔH relative to the lowest isomer listed (kcal/mol)
COCC/C(=N/CC(C)C)OC: 3.6
COCC/C(=N\CC(C)C)OC: 0.0

### C14H15FO2 (±0.3 kcal/mol)

O=C(O)C[C@@H]1CCC=C[C@@H]1c1ccc(F)cc1: 0.5
O=C(O)C[C@@H]1CCC=C[C@H]1c1ccc(F)cc1: 0.0

### C12H13NO4S2 (±0.3 kcal/mol)

C=C/C=C/c1cc(S(N)(=O)=O)ccc1SC(=O)OC: 0.0
C=C/C=C\c1cc(S(N)(=O)=O)ccc1SC(=O)OC: 1.5

### C9H16O3Si (±0.2 kcal/mol)

CC(=O)O[C@@H](C=O)/C=C/[Si](C)(C)C: 0.0
CC(=O)O[C@@H](C=O)/C=C\[Si](C)(C)C: 1.5

### C10H10O3 (±0.6 kcal/mol)

COc1ccc2cc(OC)oc2c1: 35.3
O=Cc1cccc(C(=O)CCO)c1: 14.4
COC(=O)/C=C/Oc1ccccc1: 24.2
O=C(/C=C/c1ccccc1)OCO: 10.2
C=C/C=C(\CO)C(=O)c1ccco1: 52.6
COC(=O)C(=O)c1ccc(C)cc1: 9.7
Cc1ccc(C(=O)C(=O)CO)cc1: 16.8
O=C(O)C(=O)CCc1ccccc1: 0.0

### C16H31BClNO3S (±0.3 kcal/mol)

C[C@@H](OCN(C)[C@]1(C(C)(C)C)C[C@@H]2CC[C@@H](Cl)C[C@@]21S)B(O)O: 6.3
C[C@@H](OCN(C)[C@]1(C(C)(C)C)C[C@@H]2CC[C@H](Cl)C[C@@]21S)B(O)O: 0.0
C[C@@H](OCN(C)[C@@]1(C(C)(C)C)C[C@H]2CC[C@@H](Cl)C[C@@]21S)B(O)O: 16.1

### C11H9F3O2S (±0.3 kcal/mol)

O=C(/C=C\S)OCc1ccc(C(F)(F)F)cc1: 0.0
O=C(/C=C/S)OCc1ccc(C(F)(F)F)cc1: 1.5

### C12H16BN3O2 (±0.8 kcal/mol)

CCCN(C)c1ccc2cnncc2c1B(O)O: 14.9
CC(C)c1ccc2c(B(O)O)cc(NN)cc2n1: 0.0